# Conformers (computed, gas phase, atoms numbered as in the SMILES, hydrogens last, ±0.1 kcal/mol)

## O/N=C/[C@H]1Cc2[nH]nnc2N1

conformer: shape | energy above the lowest (kcal/mol)
- 1: H12-O1-N2-C3 -180°; N2-C3-C4-C5 116° | 0.00
- 2: H12-O1-N2-C3 -179°; N2-C3-C4-C5 123° | 0.51
- 3: H12-O1-N2-C3 -179°; N2-C3-C4-C5 -123° | 0.58
- 4: H12-O1-N2-C3 179°; N2-C3-C4-C5 5° | 1.42

## O/N=C\[C@H]1Cc2[nH]nnc2N1

- 1: H12-O1-N2-C3 178°; N2-C3-C4-C5 72° | 0.00
- 2: H12-O1-N2-C3 177°; N2-C3-C4-C5 79° | 0.68
- 3: H12-O1-N2-C3 -180°; N2-C3-C4-C5 -65° | 2.45
- 4: H12-O1-N2-C3 -21°; N2-C3-C4-C5 -77° | 3.82

## O/N=C/[C@H]1Cc2c(C(F)F)cncc21

- 1: H15-O1-N2-C3 -180°; N2-C3-C4-C5 131°; C6-C7-C8-F9 33° | 0.00
- 2: H15-O1-N2-C3 -180°; N2-C3-C4-C5 130°; C6-C7-C8-F9 -150° | 0.02
- 3: H15-O1-N2-C3 -180°; N2-C3-C4-C5 11°; C6-C7-C8-F9 -36° | 0.49
- 4: H15-O1-N2-C3 179°; N2-C3-C4-C5 11°; C6-C7-C8-F9 156° | 0.71